## Bond strengths of C1=CCC1 (computed, isolated molecules, 298.15 K, ±0.4 kcal/mol)

{"bond": "C-H", "radicals_formed": "[C]1=CCC1 + [H]", "bond_dissociation_enthalpy_kcal_per_mol": 111.5}
{"bond": "C-H", "radicals_formed": "[CH]1C=CC1 + [H]", "bond_dissociation_enthalpy_kcal_per_mol": 90.8}